**Enthalpies of isomers of C12H22F2N2O4 (computed, gas phase, 298.15 K, ±0.3 kcal/mol)**

isomer,relative enthalpy (kcal/mol)
CC[C@@]1(F)C[C@@](CC)(NO)O[C@](F)(OCNC(C)=O)C1,2.1
CC[C@@]1(F)C[C@@](CC)(NO)O[C@@](F)(OCNC(C)=O)C1,0.8
CC[C@@]1(F)C[C@](CC)(NO)O[C@@](F)(OCNC(C)=O)C1,0.0